# Tautomeric equilibria (computed, gas phase, 298.15 K, ±0.5 kcal/mol)

{"tautomer_a": "C=CC(CO)OC(O)=CBr", "tautomer_b": "C=CC(CO)OC(=O)CBr", "delta_h_a_to_b_kcal_per_mol": -23.3, "delta_g_a_to_b_kcal_per_mol": -23.1}
{"tautomer_a": "C=CC(CO)OC(O)=CC#CC", "tautomer_b": "C=CC(CO)OC(=O)CC#CC", "delta_h_a_to_b_kcal_per_mol": -19.1, "delta_g_a_to_b_kcal_per_mol": -18.7}
{"tautomer_a": "C=CC(CO)OC(O)=CC#N", "tautomer_b": "C=CC(CO)OC(=O)CC#N", "delta_h_a_to_b_kcal_per_mol": -15.3, "delta_g_a_to_b_kcal_per_mol": -16.5}